Calculated vibrations (gas phase, harmonic)

O=Cc1nnnc2c1O[C@H](OC(=O)c1ncccn1)N2, C10H6N6O4:

Vibrational wavenumbers, cm⁻¹: 4, 26, 41, 72, 94, 118, 130, 148, 174, 231, 251, 281, 334, 361, 402, 420, 429, 466, 474, 504, 521, 587, 628, 634, 640, 658, 717, 735, 739, 798, 817, 847, 856, 886, 900, 963, 983, 1006, 1009, 1014, 1017, 1052, 1088, 1093, 1119, 1136, 1178, 1206, 1219, 1253, 1265, 1307, 1343, 1360, 1392, 1408, 1412, 1459, 1472, 1512, 1612, 1615, 1620, 1687, 1765, 1794, 2995, 3159, 3186, 3190, 3223, 3652
Zero-point energy: 4.692 eV
Entropy at 298.15 K (vibrations below 60 cm^-1 counted as 60): 531.4 J/(mol K)
Rotational constants (GHz): 0.741, 0.175, 0.162

C1CC[C@H]2O[C@H]2[C@@H]2CCC[C@H]2C1, C11H18O:

Vibrational wavenumbers, cm⁻¹: 36, 111, 160, 192, 216, 238, 267, 308, 343, 383, 448, 460, 503, 537, 577, 644, 746, 788, 814, 821, 842, 881, 902, 933, 935, 958, 974, 1007, 1028, 1036, 1069, 1071, 1091, 1110, 1119, 1136, 1150, 1155, 1194, 1216, 1219, 1231, 1245, 1259, 1289, 1299, 1310, 1311, 1325, 1330, 1340, 1344, 1358, 1379, 1389, 1396, 1398, 1424, 1489, 1491, 1494, 1498, 1501, 1507, 1518, 1523, 2982, 3012, 3025, 3026, 3032, 3047, 3052, 3057, 3059, 3059, 3068, 3078, 3090, 3092, 3097, 3101, 3115, 3118
Zero-point energy: 7.462 eV
Entropy at 298.15 K (vibrations below 60 cm^-1 counted as 60): 418.9 J/(mol K)
Rotational constants (GHz): 1.420, 0.816, 0.567

C1CC[C@H]2O[C@H]2[C@@H]2CCC[C@@H]2C1, C11H18O:

Vibrational wavenumbers, cm⁻¹: 67, 120, 141, 173, 189, 228, 278, 324, 351, 383, 436, 464, 507, 571, 596, 667, 770, 775, 810, 833, 858, 869, 899, 907, 916, 946, 983, 996, 1017, 1048, 1052, 1073, 1080, 1098, 1104, 1126, 1145, 1182, 1199, 1214, 1220, 1232, 1249, 1271, 1277, 1294, 1300, 1304, 1316, 1333, 1343, 1353, 1368, 1379, 1385, 1394, 1399, 1434, 1490, 1494, 1495, 1497, 1502, 1506, 1520, 1524, 3006, 3016, 3019, 3021, 3040, 3043, 3049, 3059, 3064, 3069, 3072, 3087, 3087, 3099, 3101, 3101, 3114, 3117
Zero-point energy: 7.466 eV
Entropy at 298.15 K (vibrations below 60 cm^-1 counted as 60): 418.9 J/(mol K)
Rotational constants (GHz): 1.425, 0.842, 0.604

FC(F)(F)[C@H]1CC[C@H]1Cl, C5H6ClF3:

Vibrational wavenumbers, cm⁻¹: 78, 118, 148, 227, 256, 341, 358, 466, 537, 554, 597, 691, 747, 801, 885, 935, 952, 1004, 1051, 1070, 1106, 1163, 1210, 1214, 1248, 1268, 1273, 1278, 1307, 1321, 1430, 1489, 1508, 3093, 3097, 3113, 3123, 3150, 3165
Zero-point energy: 2.937 eV
Entropy at 298.15 K (vibrations below 60 cm^-1 counted as 60): 377.7 J/(mol K)
Rotational constants (GHz): 1.965, 1.239, 0.924